**Computed conformers of O=C(Nc1ccncc1)[C@H]1CC[C@H](B(O)O)[C@H]2NCC[C@@H](F)[C@@H]21 (isolated molecules, atoms numbered as in the SMILES, hydrogens last, from a machine-learned potential, ±0.004 eV)**

conformer: shape, ΔE (eV)
- 1: O1-C2-N3-C4 -4°; C2-N3-C4-C5 3°; O1-C2-C10-C11 -65°; C12-C13-B14-O15 -151°; C13-B14-O15-H35 -1°; C2 on C10 equatorial; B14 on C13 equatorial; N18 on C17 equatorial; C21 on C23 equatorial; C13 on C17 equatorial; F22 on C21 equatorial; C10 on C23 equatorial; hydrogen bond O15-H···N18 1.86 Å, 0.000
- 2: O1-C2-N3-C4 -3°; C2-N3-C4-C5 180°; O1-C2-C10-C11 -63°; C12-C13-B14-O15 113°; C13-B14-O15-H35 -179°; C2 on C10 equatorial; B14 on C13 equatorial; N18 on C17 equatorial; C21 on C23 equatorial; C13 on C17 equatorial; F22 on C21 equatorial; C10 on C23 equatorial, 0.256
- 3: O1-C2-N3-C4 -4°; C2-N3-C4-C5 -178°; O1-C2-C10-C11 -63°; C12-C13-B14-O15 -60°; C13-B14-O15-H35 -178°; C2 on C10 equatorial; B14 on C13 equatorial; N18 on C17 equatorial; C21 on C23 equatorial; C13 on C17 equatorial; F22 on C21 equatorial; C10 on C23 equatorial, 0.309
- 4: O1-C2-N3-C4 -1°; C2-N3-C4-C5 -1°; O1-C2-C10-C11 -2°; C12-C13-B14-O15 -74°; C13-B14-O15-H35 177°, 0.358
- 5: O1-C2-N3-C4 -6°; C2-N3-C4-C5 11°; O1-C2-C10-C11 -64°; C12-C13-B14-O15 19°; C13-B14-O15-H35 177°, 0.522